Reaction energies, computed (isolated molecules, 298.15 K, ±3 kJ/mol)

reaction: type, heat of reaction (kJ/mol)
- O=P(O)(O)OCC(O)Cc1ccccc1 + chlorine (ClCl) → O=P(O)(O)OCC(O)Cc1ccccc1Cl + hydrogen chloride (Cl): chlorination of the aromatic ring, -122
- O=P(O)(O)OCC(O)Cc1ccccc1 + nitric acid (O[N+](=O)[O-]) → O=[N+]([O-])c1ccc(CC(O)COP(=O)(O)O)cc1 + water (O): nitration of the aromatic ring with nitric acid, -119
- O=P(O)(O)OCC(O)Cc1ccccc1 + methane (C) → CCOP(=O)(O)O + (2-hydroxyethyl)benzene (OCCc1ccccc1): exchange of groups with methane, 40
- O=P(O)(O)OCC(O)Cc1ccccc1 + chlorine (ClCl) → O=P(O)(O)OCC(O)C(Cl)c1ccccc1 + hydrogen chloride (Cl): chlorination of a saturated carbon, -123
- O=P(O)(O)OCC(O)Cc1ccccc1 + chlorine (ClCl) → O=P(O)(O)OCC(O)Cc1ccc(Cl)cc1 + hydrogen chloride (Cl): chlorination of the aromatic ring, -124
- O=P(O)(O)OCC(O)Cc1ccccc1 + methane (C) → CC(O)Cc1ccccc1 + methyl phosphate (COP(=O)(O)O): exchange of groups with methane, 35
- O=P(O)(O)OCC(O)Cc1ccccc1 → O=P(O)(O)OCC=Cc1ccccc1 + water (O): loss of water, 58
- O=P(O)(O)OCC(O)Cc1ccccc1 → O=P(O)(O)OC=CCc1ccccc1 + water (O): loss of water, 56
- CCc1ccc2ccc(S)cc2n1 + chlorine (ClCl) → Sc1ccc2ccc(CCCl)nc2c1 + hydrogen chloride (Cl): chlorination of a saturated carbon, -121
- CCc1ccc2ccc(S)cc2n1 + chlorine (ClCl) → CC(Cl)c1ccc2ccc(S)cc2n1 + hydrogen chloride (Cl): chlorination of a saturated carbon, -126
- CCc1ccc2ccc(S)cc2n1 + chlorine (ClCl) → CCc1ccc2cc(Cl)c(S)cc2n1 + hydrogen chloride (Cl): chlorination of the aromatic ring, -119
- CCc1ccc2ccc(S)cc2n1 + nitric acid (O[N+](=O)[O-]) → CCc1ccc2c([N+](=O)[O-])cc(S)cc2n1 + water (O): nitration of the aromatic ring with nitric acid, -110
- CCc1ccc2ccc(S)cc2n1 + methane (C) → ethane (CC) + Cc1ccc2ccc(S)cc2n1: exchange of groups with methane, 10
- CCc1ccc2ccc(S)cc2n1 + nitric acid (O[N+](=O)[O-]) → CCc1cc([N+](=O)[O-])c2ccc(S)cc2n1 + water (O): nitration of the aromatic ring with nitric acid, -107
- CCc1ccc2ccc(S)cc2n1 + chlorine (ClCl) → CCc1cc(Cl)c2ccc(S)cc2n1 + hydrogen chloride (Cl): chlorination of the aromatic ring, -124
- CS(=O)C(CO)OP(=O)(O)O + chlorine (ClCl) → O=S(CCl)C(CO)OP(=O)(O)O + hydrogen chloride (Cl): chlorination of a saturated carbon, -99
- CS(=O)C(CO)OP(=O)(O)O + chlorine (ClCl) → CS(=O)C(Cl)(CO)OP(=O)(O)O + hydrogen chloride (Cl): chlorination of a saturated carbon, -107
- CS(=O)C(CO)OP(=O)(O)O → CS(=O)C(C=O)OP(=O)(O)O + hydrogen ([H][H]): loss of hydrogen from the alcohol, 96
- CS(=O)C(CO)OP(=O)(O)O + methane (C) → ethanol (CCO) + CS(=O)COP(=O)(O)O: exchange of groups with methane, 32
- CS(=O)C(CO)OP(=O)(O)O + water (O) → CS(=O)C(O)CO + phosphoric acid (O=P(O)(O)O): hydrolysis of the phosphate, 17
- CS(=O)C(CO)OP(=O)(O)O → C=C(OP(=O)(O)O)S(C)=O + water (O): loss of water, 49
- CS(=O)C(CO)OP(=O)(O)O + methane (C) → CC(OP(=O)(O)O)S(C)=O + methanol (CO): exchange of groups with methane, 24
- C=NOC(=O)Cc1ccc(N)cc1 + chlorine (ClCl) → C=NOC(=O)Cc1ccc(N)cc1Cl + hydrogen chloride (Cl): chlorination of the aromatic ring, -126
- C=NOC(=O)Cc1ccc(N)cc1 + nitric acid (O[N+](=O)[O-]) → C=NOC(=O)Cc1ccc(N)cc1[N+](=O)[O-] + water (O): nitration of the aromatic ring with nitric acid, -124
- C=NOC(=O)Cc1ccc(N)cc1 + hydrogen ([H][H]) → CNOC(=O)Cc1ccc(N)cc1: hydrogenation of the C=N bond, -95
- C=NOC(=O)Cc1ccc(N)cc1 + methane (C) → C=NOC(C)=O + Cc1ccc(N)cc1: exchange of groups with methane, 7
- C=NOC(=O)Cc1ccc(N)cc1 + methane (C) → C=NOC=O + CCc1ccc(N)cc1: exchange of groups with methane, 30
- C=NOC(=O)Cc1ccc(N)cc1 + chlorine (ClCl) → C=NOC(=O)Cc1ccc(N)c(Cl)c1 + hydrogen chloride (Cl): chlorination of the aromatic ring, -129
- C=NOC(=O)Cc1ccc(N)cc1 + nitric acid (O[N+](=O)[O-]) → C=NOC(=O)Cc1ccc(N)c([N+](=O)[O-])c1 + water (O): nitration of the aromatic ring with nitric acid, -137
- C=NOC(=O)Cc1ccc(N)cc1 + chlorine (ClCl) → C=NOC(=O)C(Cl)c1ccc(N)cc1 + hydrogen chloride (Cl): chlorination of a saturated carbon, -108